# Reaction enthalpies from bond strengths (computed, gas phase, 298.15 K, bond dissociation enthalpies in kcal/mol, from a machine-learned potential, ±0.5 kcal/mol)

CC(=O)CC(F)C1CC1 + ammonia, N → NC(F)C1CC1 + acetone, CC(C)=O
Broken: C-C in CC(=O)CC(F)C1CC1 84.1, N-H in ammonia, N 107.2
Formed: C-N in NC(F)C1CC1 94.0, C-H in acetone, CC(C)=O 96.4
ΔH = 191.3 - 190.4 = 0.9 kcal/mol

CC(=O)CC(F)CCl + chloromethane, CCl → CCC(F)CCl + acetyl chloride, CC(=O)Cl
Broken: C-C in CC(=O)CC(F)CCl 85.4, C-Cl in chloromethane, CCl 83.6
Formed: C-C in CCC(F)CCl 91.6, C-Cl in acetyl chloride, CC(=O)Cl 84.2
ΔH = 169.0 - 175.8 = -6.8 kcal/mol

CC(=O)NCC(C)F + ammonia, N → CC(=O)NCC(N)F + methane, C
Broken: C-C in CC(=O)NCC(C)F 94.1, N-H in ammonia, N 107.2
Formed: C-N in CC(=O)NCC(N)F 96.5, C-H in methane, C 104.7
ΔH = 201.3 - 201.2 = 0.1 kcal/mol

CC(C)C(C)F + hydrogen peroxide, OO → CC(O)F + 2-propanol, CC(C)O
Broken: C-C in CC(C)C(C)F 89.3, O-O in hydrogen peroxide, OO 50.1
Formed: C-O in CC(O)F 104.2, C-O in 2-propanol, CC(C)O 95.4
ΔH = 139.4 - 199.6 = -60.2 kcal/mol

CC(C)F + chlorine, ClCl → CC(F)CCl + hydrogen chloride, Cl
Broken: C-H in CC(C)F 103.2, Cl-Cl in chlorine, ClCl 57.8
Formed: C-Cl in CC(F)CCl 84.8, H-Cl in hydrogen chloride, Cl 103.0
ΔH = 161.0 - 187.8 = -26.8 kcal/mol